Computed reaction enthalpies from bond strengths (gas phase, 298.15 K, bond dissociation enthalpies in kJ/mol, from a machine-learned potential, ±2 kJ/mol):

N#CC1CCCC1=O + OO → N#CC1CCC(O)C1=O + O
Broken: C-H in N#CC1CCCC1=O 383, O-O in OO 210
Formed: C-O in N#CC1CCC(O)C1=O 361, H-O in O 496
ΔH = 593 - 857 = -264 kJ/mol